Enthalpies of isomers (calculated, isolated molecules, 298.15 K):

C8H13NO4 (±1 kJ/mol)

isomer: enthalpy above the lowest of these (kJ/mol)
COC(=O)/C(O)=C/C(=O)CN(C)C: 0.0
COC(=O)/C(O)=C\C(=O)CN(C)C: 40.3

C5H7NO3 (±0.8 kJ/mol)

NCC(=O)/C=C/C(=O)O: 0.0
NCC(=O)/C=C\C(=O)O: 11.7

C12H10N2O3S (±3 kJ/mol)

C[S@@](=O)[C@H]1C(=O)NC(=O)[C@@H]1c1ccc(C#N)cc1: 0.0
CSc1cncc(C(=O)Oc2ccncc2O)c1: 30.3
COc1ccc(C(=O)Nc2cncs2)cc1C=O: 50.6
O=C(Oc1cccc2c1CCCO2)c1cnns1: 97.9
C[S@@](=O)c1cccnc1-c1ccc([N+](=O)[O-])cc1: 338.4
O=[N+]([O-])c1ccc(C/C(=N\O)c2cccs2)cc1: 406.3
O=[N+]([O-])c1ccc(/C(Cc2cccs2)=N/O)cc1: 414.9
O=[N+]([O-])c1ccc(NO)cc1Sc1ccccc1: 421.8
O=N[C@@H](Cc1ccc([N+](=O)[O-])cc1)c1cccs1: 488.5

C7H10N2O (±0.8 kJ/mol)

C=C[C@@](N)(C#N)C[C@H]1CO1: 0.0
C=C[C@@](N)(C#N)C[C@@H]1CO1: 2.5

CH2ClNO2 (±1 kJ/mol)

O=C(O)NCl: 0.0
O=NOCCl: 226.5

C8H14O3 (±0.9 kJ/mol)

CC[C@@H]1CO[C@@H](C(=O)OC)C1: 0.0
CC[C@@H]1CO[C@H](C(=O)OC)C1: 1.1